**Proton affinities, computed (gas phase, 298.15 K, machine-learned potential, ±2 kJ/mol)**

**COC(=O)CNCN**

ion formed: atom | proton affinity (kJ/mol)
- COC(=O)CNC[NH3+]: N | 969
- COC(=O)C[NH2+]CN: N | 950

**COC(=O)CNCNC(C)=O**

- COC(=O)C[NH2+]CNC(C)=O: N | 952
- COC(=O)CNCNC(C)=[OH+]: O | 949

**COC(=O)CNCc1ccccc1**

- COC(=O)C[NH2+]Cc1ccccc1: N | 953
- COC(=[OH+])CNCc1ccccc1: O | 895